**Conformers, calculated (isolated molecules, atoms numbered as in the SMILES, hydrogens last, from a machine-learned potential, ±0.4 kJ/mol)**

**CS(=O)(=O)[C@H]1CC[C@@H](C(F)F)S1**

conformer: shape | ΔE (kJ/mol)
1: C1-S2-C5-C6 -178°; C7-C8-C9-F10 -179° | 0.00
2: C1-S2-C5-C6 -174°; C7-C8-C9-F10 -175° | 5.31
3: C1-S2-C5-C6 64°; C7-C8-C9-F10 -177° | 9.87
4: C1-S2-C5-C6 -169°; C7-C8-C9-F10 59° | 12.96
5: C1-S2-C5-C6 -65°; C7-C8-C9-F10 59° | 13.46

**c1ccc(O[C@H]2CSCS2)cc1**

1: C3-C4-O5-C6 -1°; C4-O5-C6-C7 168° | 0.00
2: C3-C4-O5-C6 -175°; C4-O5-C6-C7 167° | 2.36
3: C3-C4-O5-C6 -178°; C4-O5-C6-C7 77° | 6.66
4: C3-C4-O5-C6 69°; C4-O5-C6-C7 65° | 9.37
5: C3-C4-O5-C6 88°; C4-O5-C6-C7 -75° | 12.65

**CN[C@](N)(C(N)=O)c1ccc(N)cc1S(C)(=O)=O**

1: C1-N2-C3-N4 -64°; N2-C3-N4-H23 -170°; N2-C3-C5-N6 30°; C3-C5-N6-H25 -20°; N2-C3-C8-C9 -104°; hydrogen bond N2-H···O17 2.04 Å | 0.00
2: C1-N2-C3-N4 -64°; N2-C3-N4-H23 -170°; N2-C3-C5-N6 30°; C3-C5-N6-H25 -21°; N2-C3-C8-C9 -104°; hydrogen bond N2-H···O17 2.04 Å | 0.84
3: C1-N2-C3-N4 -48°; N2-C3-N4-H23 -163°; N2-C3-C5-N6 -166°; C3-C5-N6-H25 -12°; N2-C3-C8-C9 38°; hydrogen bond N4-H···O17 2.01 Å; hydrogen bond N6-H···O17 2.06 Å | 17.58
4: C1-N2-C3-N4 -49°; N2-C3-N4-H23 -169°; N2-C3-C5-N6 -154°; C3-C5-N6-H25 35°; N2-C3-C8-C9 -121° | 20.55
5: C1-N2-C3-N4 -57°; N2-C3-N4-H23 63°; N2-C3-C5-N6 -137°; C3-C5-N6-H25 12°; N2-C3-C8-C9 51°; hydrogen bond N4-H···O17 1.99 Å | 25.75